Geometry (computed, gas phase, Å, at the energy minimum)

21
C6H10O4S
O 0.989 1.382 -0.747
O 1.955 -1.519 0.309
H -1.279 1.915 -2.396
S -0.354 1.612 -0.302
C -1.679 0.894 2.035
H -1.207 0.177 -1.947
H 3.814 -2.122 -0.184
H -1.304 1.801 2.504
H -2.652 1.135 1.607
H -2.475 1.253 -1.249
H -0.343 -1.468 1.766
H 2.519 -2.897 -1.142
O 0.341 -1.532 -1.256
C 0.723 -1.291 -0.138
H -1.808 0.119 2.787
C -0.736 0.424 0.973
H 2.970 -1.211 -1.468
C -1.453 1.181 -1.612
O -0.735 2.897 0.205
C 2.873 -1.971 -0.698
C -0.157 -0.777 0.952
SMILES: COC(=O)/C=C(/C)S(C)(=O)=O

21
C6H10O4S
C 1.130 -0.342 -1.320
O -2.509 1.454 0.061
H -2.712 -0.983 1.418
H 1.908 -0.446 -4.432
C 0.771 0.029 1.761
H -0.864 0.559 -1.296
H 0.401 -0.817 2.345
H -3.465 0.278 2.437
H 3.057 -0.187 -3.089
S -1.711 1.140 1.209
O 2.063 -0.897 -0.792
H 0.869 0.879 2.434
C -2.526 -0.153 2.094
C 2.135 -0.672 -3.398
O -1.356 2.164 2.147
C -0.065 0.224 -0.650
O 1.030 -0.159 -2.643
H -1.918 -0.451 2.942
H 1.733 -0.243 1.344
C -0.195 0.368 0.673
H 2.226 -1.744 -3.246
SMILES: COC(=O)/C=C(\C)S(C)(=O)=O